Enthalpies of isomers of C7H13NO4S, calculated (isolated molecules, 298.15 K, ±0.2 kcal/mol):

isomer: ΔH relative to the lowest isomer listed (kcal/mol)
- CS(=O)(=O)O[C@@H]1CCC[C@H]1C(N)=O: 0.0
- CS(=O)(=O)O[C@@H]1CCC[C@@H]1C(N)=O: 1.3